Computed effects of one substituent (isolated molecules, 298.15 K, machine-learned potential, ±1.8 kJ/mol)

Addition of water to the C≡N bond with O:

| substituent | molecule | product | reaction enthalpy (kJ/mol) |
| --- | --- | --- | --- |
| bromo | CCC(Br)C#N | CCC(Br)C(N)=O | -90 |
| amino | CCC(N)C#N | CCC(N)C(N)=O | -82 |
| 2-thienyl | CCC(C#N)c1cccs1 | CCC(C(N)=O)c1cccs1 | -75 |
| 2-furyl | CCC(C#N)c1ccco1 | CCC(C(N)=O)c1ccco1 | -78 |
| silyl | CCC([SiH3])C#N | CCC([SiH3])C(N)=O | -72 |
| allyl | C=CCC(C#N)CC | C=CCC(CC)C(N)=O | -72 |
| propynyl | CC#CC(C#N)CC | CC#CC(CC)C(N)=O | -88 |

Bond dissociation enthalpy:

| substituent | molecule | product | bond dissociation enthalpy (kJ/mol) |
| --- | --- | --- | --- |
| H | C=CCC(=O)CO | [CH2]C=C + O=[C]CO | 299 |
| propargyl | C#CCC(O)C(=O)CC=C | C#CCC(O)[C]=O + [CH2]C=C | 299 |
| 4-chlorophenyl | C=CCC(=O)C(O)c1ccc(Cl)cc1 | [CH2]C=C + O=[C]C(O)c1ccc(Cl)cc1 | 306 |
| dimethylamino | C=CCC(=O)C(O)N(C)C | [CH2]C=C + CN(C)C(O)[C]=O | 304 |
| 4-methoxyphenyl | C=CCC(=O)C(O)c1ccc(OC)cc1 | [CH2]C=C + COc1ccc(C(O)[C]=O)cc1 | 304 |
| carboxy | C=CCC(=O)C(O)C(=O)O | [CH2]C=C + O=[C]C(O)C(=O)O | 311 |
| phenoxy | C=CCC(=O)C(O)Oc1ccccc1 | [CH2]C=C + O=[C]C(O)Oc1ccccc1 | 307 |

| substituent | molecule | product | bond dissociation enthalpy (kJ/mol) |
| --- | --- | --- | --- |
| cyclobutyl | OCC(CC1CCC1)C1CCC1 | O[CH]C(CC1CCC1)C1CCC1 + [H] | 399 |
| carboxy | O=C(O)CC(CO)C1CCC1 | O=C(O)CC([CH]O)C1CCC1 + [H] | 393 |
| H | CC(CO)C1CCC1 | CC([CH]O)C1CCC1 + [H] | 399 |
| chloro | OCC(CCl)C1CCC1 | O[CH]C(CCl)C1CCC1 + [H] | 398 |
| 4-methylphenyl | Cc1ccc(CC(CO)C2CCC2)cc1 | Cc1ccc(CC([CH]O)C2CCC2)cc1 + [H] | 401 |
| isopropenyl | C=C(C)CC(CO)C1CCC1 | C=C(C)CC([CH]O)C1CCC1 + [H] | 397 |
| dimethylphosphino | CP(C)CC(CO)C1CCC1 | CP(C)CC([CH]O)C1CCC1 + [H] | 400 |
| 2-thienyl | OCC(Cc1cccs1)C1CCC1 | O[CH]C(Cc1cccs1)C1CCC1 + [H] | 399 |